**Computed electron affinities of radicals (isolated molecules, 298.15 K, ±1.9 kJ/mol)**

| radical | anion | electron affinity (kJ/mol) |
| --- | --- | --- |
| COC(=O)[C](C)CN | COC(=O)[C-](C)CN | 151.6 |
| COC(=O)C(C)C[NH] | COC(=O)C(C)C[NH-] | 104.6 |